Geometry, calculated (gas phase, Å, at the energy minimum):

21
C7H13N
H 0.837 -2.559 -1.310
H 0.559 -1.647 0.953
H -0.720 -1.892 -1.803
C 0.761 -0.365 -1.423
N 0.721 1.194 1.308
H 1.429 2.067 -0.481
C -0.313 -1.596 0.298
H -1.990 -0.220 0.225
H -0.452 -0.080 2.518
C -0.558 0.576 1.654
H 1.730 -0.307 -0.922
H -1.333 1.322 1.877
C -0.911 -0.184 0.375
H 1.005 1.889 1.984
C 0.489 1.771 -0.015
H -1.018 -2.366 0.611
H 0.913 -0.154 -2.481
H -0.920 1.007 -1.483
H -0.171 2.649 0.025
C -0.203 0.627 -0.756
C 0.143 -1.734 -1.152
SMILES: C1C[C@H]2CNC[C@H]2C1

21
C7H13N
H 0.403 0.031 2.766
C -1.684 0.461 -1.244
H 0.007 1.298 0.727
N 1.835 -0.637 1.335
H 2.570 -0.934 -0.635
C 0.432 -0.492 1.811
H 2.457 -0.068 1.887
C -1.718 0.109 0.274
C -0.191 0.386 -1.688
H -0.073 -0.111 -2.649
H -2.049 -0.921 0.419
H 0.186 -1.408 -0.584
H -2.393 0.756 0.832
H -2.297 -0.234 -1.815
H -2.088 1.457 -1.422
H -0.012 -1.481 1.955
C -0.260 0.235 0.676
C 0.459 -0.347 -0.529
H 0.232 1.388 -1.776
H 2.276 0.768 -0.241
C 1.908 -0.255 -0.100
SMILES: C1C[C@H]2CNC[C@@H]2C1